## Reaction enthalpies from bond strengths (computed, gas phase, 298.15 K, bond dissociation enthalpies in kJ/mol, machine-learned potential, ±2 kJ/mol)

CC(C)CSCS(C)(=O)=O + ClCl (chlorine) -> CS(=O)(=O)CSCCl + CC(C)Cl
Broken: C-C in CC(C)CSCS(C)(=O)=O 345.3, Cl-Cl in ClCl (chlorine) 242.0
Formed: C-Cl in CS(=O)(=O)CSCCl 324.7, C-Cl in CC(C)Cl 356.8
ΔH = 587.3 - 681.5 = -94.2 kJ/mol

CC(C)CSC[N+](=O)[O-] + BrBr (bromine) -> O=[N+]([O-])CSCBr + CC(C)Br
Broken: C-C in CC(C)CSC[N+](=O)[O-] 347.7, Br-Br in BrBr (bromine) 192.5
Formed: C-Br in O=[N+]([O-])CSCBr 267.1, C-Br in CC(C)Br 297.8
ΔH = 540.2 - 564.9 = -24.7 kJ/mol